**Bond dissociation enthalpy by substituent, calculated (isolated molecules, 298.15 K, ±2 kJ/mol)**

substituent,molecule,product,bond dissociation enthalpy (kJ/mol)
phenyl,N#CC(Cc1ccccc1)c1ccccc1,N#CC([CH]c1ccccc1)c1ccccc1 + [H],380
4-aminophenyl,N#CC(Cc1ccccc1)c1ccc(N)cc1,N#CC([CH]c1ccccc1)c1ccc(N)cc1 + [H],380
isopropyl,CC(C)C(C#N)Cc1ccccc1,CC(C)C(C#N)[CH]c1ccccc1 + [H],375
cyclobutyl,N#CC(Cc1ccccc1)C1CCC1,N#CC([CH]c1ccccc1)C1CCC1 + [H],381
H,N#CCCc1ccccc1,N#CC[CH]c1ccccc1 + [H],374
methoxymethyl,COCC(C#N)Cc1ccccc1,COCC(C#N)[CH]c1ccccc1 + [H],380
hydroxy,N#CC(O)Cc1ccccc1,N#CC(O)[CH]c1ccccc1 + [H],382

substituent,molecule,product,bond dissociation enthalpy (kJ/mol)
silyl,CC(C[SiH3])OC(=O)CC=O,CC([O])C[SiH3] + O=[C]CC=O,425
chloromethyl,CC(CCCl)OC(=O)CC=O,CC([O])CCCl + O=[C]CC=O,422
cyclobutyl,CC(CC1CCC1)OC(=O)CC=O,CC([O])CC1CCC1 + O=[C]CC=O,426
H,CC(C)OC(=O)CC=O,CC(C)[O] + O=[C]CC=O,426
allyl,C=CCCC(C)OC(=O)CC=O,C=CCCC(C)[O] + O=[C]CC=O,427
phenoxy,CC(COc1ccccc1)OC(=O)CC=O,CC([O])COc1ccccc1 + O=[C]CC=O,424
ethynyl,C#CCC(C)OC(=O)CC=O,C#CCC(C)[O] + O=[C]CC=O,424
dimethylamino,CC(CN(C)C)OC(=O)CC=O,CC([O])CN(C)C + O=[C]CC=O,415